Geometry, computed (isolated molecules, Å, at the energy minimum)

**C#CNC(=S)Nc1ccc(C#N)cc1, C10H7N3S**

21
C10H7N3S
C 0.195 0.050 0.180
S 2.327 -0.361 -2.348
C 0.744 0.962 4.264
H -1.096 -0.406 -1.326
H -1.492 0.041 3.128
C 0.682 -0.431 -2.236
N 0.893 1.213 5.385
H 2.550 1.196 2.316
C -1.387 -0.816 -3.436
C 1.427 0.529 0.624
C -0.680 0.177 2.430
C -2.591 -0.886 -3.418
C 1.597 0.824 1.969
H 2.236 0.666 -0.072
C 0.555 0.651 2.878
H -3.650 -0.948 -3.435
H 0.509 -0.872 -4.205
N -0.048 -0.723 -3.379
C -0.853 -0.121 1.092
N -0.111 -0.252 -1.156
H -1.808 -0.493 0.745

Rotational constants (GHz): 1.372, 0.297, 0.245

**CC(=O)c1ccncc1C=O, C8H7NO2**

18
C8H7NO2
H 2.784 1.731 0.087
O -1.372 -0.163 1.953
H 0.877 -0.125 2.592
H -1.083 -0.438 -1.920
O 2.035 1.513 2.463
N 1.793 1.279 -1.666
C -0.244 0.031 -1.427
H -1.487 -2.400 -0.259
C -0.132 0.035 -0.040
H 0.642 0.698 -3.267
C -1.211 -0.558 0.817
C 0.726 0.671 -2.188
C 1.301 0.680 1.981
H -2.700 -2.055 1.007
C 1.909 1.258 -0.339
C 0.984 0.665 0.523
C -2.086 -1.627 0.221
H -2.737 -1.194 -0.539

Rotational constants (GHz): 1.417, 1.149, 0.649

**NCc1cccc(S(=O)(=O)NCC2CC2)c1, C11H16N2O2S**

32
C11H16N2O2S
C -1.582 -0.283 -2.481
C 3.389 -0.494 1.633
H -1.825 2.870 -4.676
H -0.065 2.033 -3.386
N 0.310 0.161 2.342
C 3.364 -1.978 1.874
C -1.208 1.178 -0.612
H 0.365 -1.884 2.647
H 0.856 0.950 2.023
H 3.048 -0.143 0.669
O -1.970 -0.708 2.634
H -1.900 -1.972 0.452
C 2.362 -1.095 2.554
N -2.034 2.139 -4.010
H -2.956 2.331 -3.640
C -1.051 2.143 -2.930
C -1.286 0.991 -1.987
O -1.564 1.728 2.257
H -1.032 3.070 -2.347
H -1.015 2.160 -0.198
C -1.712 -1.163 -0.238
H 4.193 0.078 2.069
S -1.273 0.357 1.991
H 2.498 -0.921 3.612
H 4.148 -2.408 2.477
H 0.905 -1.405 1.032
H -2.034 -2.324 -2.012
H 3.010 -2.608 1.071
C -1.417 0.103 0.250
H -1.665 -0.419 -3.550
C 0.936 -1.139 2.096
C -1.794 -1.348 -1.616

Rotational constants (GHz): 0.666, 0.281, 0.244